**Calculated bond strengths (isolated molecules, 298.15 K, ±0.02 eV)**

COCc1cc(CF)on1:

bond: radicals formed; bond dissociation enthalpy (eV)
C-O: [CH3] (methyl radical) + [O]Cc1cc(CF)on1; 3.680
C-O: C[O] (methoxy radical) + [CH2]c1cc(CF)on1; 3.274
C-C: [CH2]OC + FCc1c[c]no1; 4.536
C-C: COCc1c[c]on1 + [CH2]F; 4.741
C-F: [CH2]c1cc(COC)no1 + [F] (fluorine atom); 4.182
C-H: [CH2]OCc1cc(CF)on1 + [H] (hydrogen atom); 4.202
C-H: CO[CH]c1cc(CF)on1 + [H] (hydrogen atom); 3.740
C-H: COCc1[c]c(CF)on1 + [H] (hydrogen atom); 5.284
C-H: COCc1cc([CH]F)on1 + [H] (hydrogen atom); 3.831

CC(=O)NCC(=O)N(C)CCN:

C-C: [CH3] (methyl radical) + CN(CCN)C(=O)CN[C]=O; 3.854
C-N: C[C]=O (acetyl radical) + CN(CCN)C(=O)C[NH]; 4.244
C-N: CC([NH])=O + [CH2]C(=O)N(C)CCN; 4.137
C-C: [CH2]NC(C)=O + CN([C]=O)CCN; 3.545
C-N: CC(=O)NC[C]=O + C[N]CCN; 4.078
C-N: CC(=O)NCC(=O)[N]CCN + [CH3] (methyl radical); 3.884
C-N: C[N]C(=O)CNC(C)=O + [CH2]CN; 4.023
C-C: [CH2]N(C)C(=O)CNC(C)=O + [CH2]N; 3.302
C-N: [CH2]CN(C)C(=O)CNC(C)=O + [NH2] (amino radical); 3.795
C-H: [CH2]C(=O)NCC(=O)N(C)CCN + [H] (hydrogen atom); 4.269
N-H: CC(=O)[N]CC(=O)N(C)CCN + [H] (hydrogen atom); 4.798
C-H: CC(=O)N[CH]C(=O)N(C)CCN + [H] (hydrogen atom); 3.692
C-H: [CH2]N(CCN)C(=O)CNC(C)=O + [H] (hydrogen atom); 4.069
C-H: CC(=O)NCC(=O)N(C)[CH]CN + [H] (hydrogen atom); 4.101
C-H: CC(=O)NCC(=O)N(C)C[CH]N + [H] (hydrogen atom); 3.926
N-H: CC(=O)NCC(=O)N(C)CC[NH] + [H] (hydrogen atom); 4.320

COC(=O)c1cc(Cl)no1:

C-O: [CH3] (methyl radical) + [O]C(=O)c1cc(Cl)no1; 3.949
C-O: C[O] (methoxy radical) + O=[C]c1cc(Cl)no1; 4.411
C-C: CO[C]=O + Clc1c[c]on1; 4.759
C-Cl: COC(=O)c1c[c]no1 + [Cl] (chlorine atom); 4.252
C-H: [CH2]OC(=O)c1cc(Cl)no1 + [H] (hydrogen atom); 4.330
C-H: COC(=O)c1[c]c(Cl)no1 + [H] (hydrogen atom); 5.364